## Bond dissociation enthalpies, computed (gas phase, 298.15 K, from a machine-learned potential, ±2 kJ/mol)

### CC(C)(C)CC=CS

bond	radicals formed	bond dissociation enthalpy (kJ/mol)
C-H	CC(C)(C)C[C]=CS + hydrogen atom, [H]	449
C-H	CC(C)(C)CC=[C]S + hydrogen atom, [H]	438
C-H	[CH2]C(C)(C)CC=CS + hydrogen atom, [H]	428
C-C	[CH2]C(C)(C)C + [CH]=CS	427
C-C	methyl radical, [CH3] + C[C](C)CC=CS	367
C-S	[CH]=CCC(C)(C)C + sulfanyl radical, [SH]	366
C-H	CC(C)(C)[CH]C=CS + hydrogen atom, [H]	362
S-H	CC(C)(C)CC=C[S] + hydrogen atom, [H]	334
C-C	tert-butyl radical, C[C](C)C + [CH2]C=CS	294

### CC(=O)CNC(=O)c1cccc(C)c1

bond	radicals formed	bond dissociation enthalpy (kJ/mol)
C-H	CC(=O)CNC(=O)c1c[c]cc(C)c1 + hydrogen atom, [H]	472
C-H	CC(=O)CNC(=O)c1cc[c]c(C)c1 + hydrogen atom, [H]	472
C-H	CC(=O)CNC(=O)c1[c]ccc(C)c1 + hydrogen atom, [H]	466
C-H	CC(=O)CNC(=O)c1[c]c(C)ccc1 + hydrogen atom, [H]	465
N-H	CC(=O)C[N]C(=O)c1cccc(C)c1 + hydrogen atom, [H]	453
C-C	CC(=O)CNC(=O)c1c[c]ccc1 + methyl radical, [CH3]	433
C-C	CC(=O)CN[C]=O + Cc1c[c]ccc1	427
C-N	CC(=O)C[NH] + Cc1cccc([C]=O)c1	408
C-H	[CH2]C(=O)CNC(=O)c1cccc(C)c1 + hydrogen atom, [H]	403
C-N	[CH2]C(C)=O + Cc1cccc(C([NH])=O)c1	378
C-H	[CH2]c1cccc(C(=O)NCC(C)=O)c1 + hydrogen atom, [H]	376
C-C	methyl radical, [CH3] + Cc1cccc(C(=O)NC[C]=O)c1	365
C-H	CC(=O)[CH]NC(=O)c1cccc(C)c1 + hydrogen atom, [H]	339
C-C	acetyl radical, C[C]=O + [CH2]NC(=O)c1cccc(C)c1	328